Calculated enthalpies of isomers (gas phase, 298.15 K):

C15H29N4O2PS (±1.4 kJ/mol)

| isomer | ΔH relative to the lowest isomer listed (kJ/mol) |
| --- | --- |
| CC(=O)N[C@@H]1CCN[C@@H](NC(=O)N[C@@]2(P(C)C)CCCCS2)C1 | 8.6 |
| CC(=O)N[C@@H]1CCN[C@@H](NC(=O)N[C@]2(P(C)C)CCCCS2)C1 | 6.1 |
| CC(=O)N[C@@H]1CCN[C@H](NC(=O)N[C@@]2(P(C)C)CCCCS2)C1 | 0.0 |

C13H22BN3O3 (±1.3 kJ/mol)

| isomer | ΔH relative to the lowest isomer listed (kJ/mol) |
| --- | --- |
| CCn1cccc1C(=O)N[C@@H]1CCCNC[C@@H]1B(O)O | 11.1 |
| CCn1cccc1C(=O)N[C@@H]1CCCNC[C@H]1B(O)O | 0.0 |

C2H5N3Si (±1.2 kJ/mol)

| isomer | ΔH relative to the lowest isomer listed (kJ/mol) |
| --- | --- |
| [N-]=[N+]=N/C=C/[SiH3] | 163.8 |
| [SiH3]n1ccnn1 | 0.0 |

C7H11NO4 (±0.9 kJ/mol)

| isomer | ΔH relative to the lowest isomer listed (kJ/mol) |
| --- | --- |
| CC(=O)N/C=C/OCOC(C)=O | 17.4 |
| CC(=O)N/C=C\OCOC(C)=O | 0.0 |

C3H6ClN (±1 kJ/mol)

| isomer | ΔH relative to the lowest isomer listed (kJ/mol) |
| --- | --- |
| ClC[C@@H]1CN1 | 87.3 |
| Cl[C@@H]1CCN1 | 66.3 |
| NC/C=C\Cl | 49.4 |
| C/N=C/CCl | 39.5 |
| C/C=N/CCl | 32.3 |
| N=CCCCl | 20.1 |
| N/C=C\CCl | 19.5 |
| CC(=N)CCl | 0.0 |

C11H16FNO (±3 kJ/mol)

| isomer | ΔH relative to the lowest isomer listed (kJ/mol) |
| --- | --- |
| Cc1cccc(F)c1C(C)(C)CNO | 112.9 |
| CC(C)(C)Cc1cc(F)ccc1NO | 67.1 |
| COc1ccc([C@@H](F)CN(C)C)cc1 | 33.8 |
| COCC[C@@H](CN)c1ccc(F)cc1 | 0.0 |

C8H9BO2S (±0.9 kJ/mol)

| isomer | ΔH relative to the lowest isomer listed (kJ/mol) |
| --- | --- |
| C=C(/C=C\c1cccs1)B(O)O | 8.6 |
| C=C(/C=C/c1cccs1)B(O)O | 0.0 |

C14H13NO (±3 kJ/mol)

| isomer | ΔH relative to the lowest isomer listed (kJ/mol) |
| --- | --- |
| N#Cc1ccc(/C(=C/[C@@H]2CO2)C2CC2)cc1 | 274.7 |
| N#Cc1ccc([C@@H]2C[C@@H]2/C=C/[C@H]2CO2)cc1 | 274.0 |
| C#CCC(=O)/C(=C/C=C)c1ccc(N)cc1 | 263.2 |
| C=C/C=C/O[C@@H](C=C)c1ccc(C#N)cc1 | 223.7 |
| O=N[C@@H](Cc1ccccc1)c1ccccc1 | 214.8 |
| c1ccc(Oc2ncccc2C2CC2)cc1 | 116.6 |
| Cc1ccc([C@@H](C#N)Cc2ccco2)cc1 | 73.8 |
| CC(C)c1ccc(-c2ccc(C#N)cc2)o1 | 43.2 |
| CC(=O)c1ccncc1Cc1ccccc1 | 15.4 |
| NCc1cc(C=O)cc(-c2ccccc2)c1 | 13.9 |
| CC(=O)Cc1ccc(-c2ccncc2)cc1 | 4.1 |
| CC(=O)c1cccnc1-c1ccc(C)cc1 | 0.0 |